**Geometry, calculated (isolated molecules, Å, at the energy minimum)**

NC(=O)N(O)c1cc(O)ccc1C(=O)OC1CCCCCCC1, C16H22N2O5:

45
NC(=O)N(O)c1cc(O)ccc1C(=O)OC1CCCCCCC1
C 2.50 -0.61 0.72
C -2.62 4.03 -0.18
H 0.92 -1.88 2.36
O -1.33 -0.07 -0.52
C -2.17 2.74 -0.45
O -0.82 2.54 -2.80
N -2.72 2.11 -1.61
H 1.81 -4.25 1.29
H -0.62 -1.33 1.75
H 2.31 -4.31 -1.40
H -0.62 -2.97 -0.04
H -3.34 4.47 -0.85
H 0.01 2.40 2.12
H 4.07 -3.63 -0.05
H 1.46 -2.80 -1.33
H 3.80 -2.31 -1.15
N -2.31 1.01 -3.60
C -0.72 0.77 0.12
H 2.61 -0.00 1.62
C -1.19 4.14 1.76
H -3.01 0.38 -0.94
C 0.01 -3.14 0.83
C -1.22 2.14 0.39
H -0.82 4.69 2.61
C 2.05 -3.49 -0.73
H 2.94 -2.43 1.77
C 3.37 -2.84 -0.30
C -2.13 4.72 0.92
H -3.18 6.27 0.57
C 1.19 -4.03 0.42
H -0.60 -3.69 1.55
O 0.46 0.54 0.68
H 4.33 -1.60 1.15
C 3.31 -1.89 0.90
H -1.67 0.76 -4.33
H 0.76 -4.99 0.12
C 0.33 -1.77 1.45
H 2.91 -0.02 -0.11
C 1.01 -0.79 0.49
O -3.61 1.06 -1.32
C -1.85 1.90 -2.68
H -3.08 0.42 -3.37
O -2.55 5.98 1.23
C -0.74 2.86 1.48
H 0.79 -1.07 -0.54

Rotational constants (GHz): 0.446, 0.142, 0.124

NC(=O)N(c1ccccc1)S(=O)(=O)c1cc(C(=O)CCO)ncn1, C14H14N4O5S:

38
NC(=O)N(c1ccccc1)S(=O)(=O)c1cc(C(=O)CCO)ncn1
N 1.67 1.53 -0.45
O -1.23 3.13 -2.93
H 2.16 2.71 1.16
C -3.45 -0.79 -2.13
H 2.55 -0.63 4.01
H -3.25 1.02 0.73
C 1.26 -0.77 0.07
C 1.52 -0.46 1.40
S 1.01 0.06 -2.54
C -2.98 0.63 -0.24
O 0.58 -1.28 -2.70
H -4.07 -1.53 -2.61
C -3.79 -0.31 -0.87
H 2.22 -3.05 4.61
H 0.83 -0.36 4.12
N -0.29 1.05 -2.78
H 1.60 -1.97 5.86
C 1.58 -1.13 3.90
O 1.19 -2.67 2.11
H 1.00 -1.77 -0.24
H 0.09 -3.32 3.93
H -4.68 -0.67 -0.38
O 0.16 -2.89 4.79
O 2.11 0.56 -3.29
C -1.50 0.60 -2.13
C -1.83 1.09 -0.87
H 0.87 3.86 -3.98
H -1.21 1.85 -0.41
H -2.01 -0.70 -3.74
C -2.30 -0.33 -2.76
C 1.36 0.29 -0.81
C 1.90 1.71 0.85
C -0.26 2.45 -3.15
H 1.66 2.31 -3.86
C 1.42 -1.53 2.46
C 1.45 -2.31 4.84
N 0.84 2.87 -3.80
N 1.83 0.77 1.80

Rotational constants (GHz): 0.363, 0.147, 0.126

NC(=O)N(c1ccccc1)c1ccncn1, C11H10N4O:

26
NC(=O)N(c1ccccc1)c1ccncn1
C 1.75 -1.43 0.33
C -1.77 -0.04 0.57
N 1.69 -2.55 1.07
N -3.19 -1.52 1.82
O 2.74 -1.03 -0.23
H 1.27 1.70 1.18
C -2.98 -0.39 1.12
H -2.24 -3.21 2.49
C 1.07 1.72 0.11
C -2.12 -2.29 1.93
H 0.40 1.71 -3.69
H -1.66 0.88 0.02
H 0.18 -0.39 -2.38
C 0.58 1.71 -2.63
C 1.20 2.90 -0.62
C -0.70 -0.94 0.76
N 0.55 -0.66 0.23
C 0.95 2.89 -1.99
H 1.05 3.81 -2.56
H 1.49 3.81 -0.12
C 0.45 0.54 -1.90
H -3.84 0.26 1.01
N -0.89 -2.07 1.45
C 0.70 0.55 -0.53
H 0.81 -2.86 1.46
H 2.53 -3.10 1.09

Rotational constants (GHz): 0.867, 0.430, 0.320

NC(=O)N(c1nnc(F)nc1F)S(=O)(=O)c1nnsn1, C5H2F2N8O3S2:

22
NC(=O)N(c1nnc(F)nc1F)S(=O)(=O)c1nnsn1
N 1.57 1.89 1.54
N -1.29 -2.67 -0.32
O -0.29 -1.99 1.60
C -0.17 0.50 0.99
O -1.76 -0.74 -2.19
N -0.27 1.66 3.04
N -0.76 -0.39 0.06
N 1.37 -0.96 -2.07
S 2.66 0.77 -3.15
N 1.18 1.25 -2.71
C -0.81 0.84 2.19
H -1.24 -3.63 -0.02
C -0.75 -1.77 0.51
N 1.00 1.03 0.69
N 2.54 -0.78 -2.60
H -1.64 -2.42 -1.23
F 1.48 2.96 3.48
C 0.64 0.20 -2.15
O -1.39 1.56 -1.33
C 0.91 2.13 2.65
F -1.98 0.34 2.47
S -0.99 0.21 -1.46

Rotational constants (GHz): 0.424, 0.259, 0.199

NC(=O)N1[C@@H]2CN[C@H](OC3(F)CCCCC3)C[C@@H]2C[C@@H]1[N+](=O)[O-], C14H23FN4O4:

46
NC(=O)N1[C@@H]2CN[C@H](OC3(F)CCCCC3)C[C@@H]2C[C@@H]1[N+](=O)[O-]
H -3.42 3.63 -1.13
H -1.26 1.88 -2.38
H 0.38 -2.08 -2.01
H 0.29 -2.40 3.41
C -2.69 3.42 -1.92
C -1.08 2.34 -0.32
H 0.76 -0.38 1.36
C -0.16 3.54 -0.43
H -0.70 -0.28 2.33
C -0.29 -0.67 1.40
O 2.50 -1.54 3.54
H -0.11 -3.92 2.59
O -0.30 1.25 0.03
H -2.31 5.51 -2.30
N -0.93 -0.87 -0.93
H -3.25 3.26 -2.84
H 1.20 -1.01 -0.87
N 2.63 -1.91 2.39
O 2.03 -4.14 -1.45
H -0.23 5.63 -0.91
H 2.26 -3.94 2.32
H -1.16 -0.39 -1.78
C 0.25 -2.71 0.05
C 1.72 -3.08 1.92
C -1.94 2.15 -1.56
C -0.99 -0.00 0.22
H -2.03 0.22 0.45
C 2.41 -3.81 -0.34
H 4.09 -3.39 0.70
H 0.58 3.31 -1.20
C 0.31 -1.63 -1.02
H -1.60 5.06 0.03
H 4.24 -4.54 -0.52
C 0.31 -2.92 2.45
C -0.93 4.80 -0.79
C -1.74 4.61 -2.06
O 3.45 -1.48 1.60
C -0.43 -2.19 1.33
F -1.97 2.59 0.74
H -2.63 1.32 -1.40
H -1.49 -2.46 1.32
N 3.64 -4.13 0.18
H -0.27 -3.58 -0.34
H 0.37 3.64 0.52
H -1.07 4.43 -2.90
N 1.58 -3.12 0.52

Rotational constants (GHz): 0.538, 0.128, 0.121

NC(=O)N1[C@@H]2CN[C@H](OC3(F)CCCCC3)C[C@@H]2C[C@H]1[N+](=O)[O-], C14H23FN4O4:

46
NC(=O)N1[C@@H]2CN[C@H](OC3(F)CCCCC3)C[C@@H]2C[C@H]1[N+](=O)[O-]
C -0.77 2.27 -1.72
H 1.04 -3.41 -0.76
H -1.18 1.99 -3.78
C 0.44 -3.32 3.23
H -2.60 1.97 -2.73
H -0.60 4.96 -0.97
C 1.58 -1.54 0.20
H -2.58 4.07 -4.04
H 1.49 -4.79 1.14
H -3.45 4.21 -1.72
H -2.20 2.48 -0.17
F 0.49 2.83 -2.01
O 3.52 -4.87 2.32
N 0.74 -4.59 3.64
C 0.76 -1.57 1.51
O -0.60 0.90 -1.58
C 0.83 -0.82 -0.92
C 1.85 -3.01 -0.14
C -1.65 2.48 -2.93
H 0.05 -1.47 -1.33
H -0.55 2.88 0.32
H -0.60 0.88 1.41
H -0.96 4.44 -3.47
H 1.59 -5.03 3.34
H 2.79 -3.18 -0.65
N 3.18 -3.80 1.83
H 1.18 -0.89 2.25
C 0.14 0.45 -0.45
C 1.78 -3.74 1.19
H -2.64 5.71 -2.15
H -1.25 -1.17 2.16
H -1.97 4.93 0.13
N 0.91 -2.95 1.98
H 0.89 1.21 -0.21
C -1.90 3.96 -3.19
C -0.68 -1.16 1.24
O -0.24 -2.56 3.89
C -2.48 4.64 -1.96
H 1.50 -0.58 -1.74
C -1.28 2.98 -0.48
H 0.48 -4.76 4.59
N -0.72 0.19 0.68
H -1.15 -1.86 0.55
H 2.53 -1.04 0.39
C -1.55 4.46 -0.76
O 3.84 -2.77 1.85

Rotational constants (GHz): 0.719, 0.105, 0.098